Computed geometry (isolated molecules, Å, at the energy minimum)

20
C7H7N5O
H 2.9289 0.7305 2.4862
N -0.2224 0.0741 2.8062
N 1.0413 0.0945 3.2579
N 0.8934 -1.6027 -2.4390
H 1.2501 -0.2564 4.1753
C -1.2470 0.7924 0.6779
C -0.4530 -0.0310 -1.5000
N -0.4017 -1.9300 -2.5815
H -1.8075 1.6040 -1.1852
N 1.1876 0.9486 1.2625
H -0.6396 -2.7751 -3.0647
C -0.9067 1.1822 -0.7452
O -2.3819 0.6080 1.0514
C 1.8701 0.6164 2.3352
C -0.0897 0.5984 1.5970
H -0.1155 1.9294 -0.7453
H 1.7839 0.0430 -1.5118
H -2.3119 -1.1497 -2.0636
C 0.8651 -0.4511 -1.7772
C -1.2435 -1.0255 -2.0361
SMILES: O=C(Cc1cn[nH]c1)c1nc[nH]n1

19
C5H8F2O2S2
H 0.3132 1.0392 -2.9551
C 0.9863 0.8864 -2.1133
C -1.2987 0.1010 -0.1592
H -1.1082 -2.0958 1.1154
S 0.5763 2.0376 -0.8019
O 1.3559 1.6261 0.3857
H -1.7104 1.7499 -1.4703
C 0.8968 -1.4749 1.5786
C -1.1809 1.5340 -0.5467
F 1.2335 -2.5596 2.3218
O -0.9203 -0.0194 1.1164
H 2.0085 1.1232 -2.3983
H -0.9089 -1.2771 2.6977
H -1.5175 2.1830 0.2605
H 1.4487 -0.6034 1.9233
H 0.9236 -0.1338 -1.7425
F 1.2694 -1.7280 0.2988
S -1.7648 -1.0899 -1.1673
C -0.6027 -1.2986 1.6563
SMILES: C[S@](=O)CC(=S)OCC(F)F

21
C6H12N2O
H 1.4826 -0.4845 1.5129
H -0.3824 1.7772 -2.3143
H 0.1862 1.6222 -0.1430
C -0.0968 -0.2304 -2.8832
H -1.3977 -0.1358 0.5026
H -1.6264 0.6718 -1.7344
H 1.5350 -1.3668 -3.3299
N 0.1985 0.7259 -0.6103
C 0.4245 -0.2766 1.5960
C 0.0211 0.7123 2.6555
H -0.2322 -1.2600 -0.1885
C -0.3271 -0.2874 0.2998
H 0.7941 1.1619 3.2587
H -0.8227 1.3535 2.4417
H -1.2838 -1.0823 2.7534
C -0.2586 -0.7546 2.8416
H 1.6631 -0.3889 -1.8776
H 0.3300 -1.2936 3.5671
N 1.1443 -0.7211 -2.6709
C -0.5461 0.8012 -1.8568
O -0.8057 -0.5442 -3.8203
SMILES: NC(=O)CNCC1CC1

25
C5H14BO4P
H -0.9219 -0.9196 1.2553
H 1.2502 2.0719 1.0037
H -1.7780 -1.0660 -1.2665
C 0.9682 0.2636 -0.4998
P 0.6243 -1.4637 -1.0876
C -0.1287 0.8828 0.3620
H -0.9146 -0.2983 -2.6187
H 1.1266 0.9203 -1.3588
H 1.7049 -2.4317 -3.0327
H 0.3715 -0.1786 2.1627
H -1.1691 -2.0512 -2.5913
O 2.2091 0.2860 0.2137
H 2.7991 -1.3747 -2.1391
C -0.5263 0.0472 1.5745
C -0.9586 -1.1781 -1.9746
C 1.7811 -1.4788 -2.5110
H -0.9749 2.5261 2.1044
O -2.4051 -0.0285 3.2694
H -1.0024 1.0624 -0.2667
O -1.6411 2.1069 2.6670
H -2.9661 0.5032 3.8387
B -1.5650 0.7570 2.5367
O 0.3224 2.1823 0.7631
H 1.5740 -0.6696 -3.2124
H 2.2204 -0.4711 0.8080
SMILES: CP(C)[C@H](O)[C@H](O)CB(O)O